**Geometry and vibrations (calculated, isolated molecules, Å, at the energy minimum)**

COc1cc(N)ccc1F, C7H8FNO

18
COc1cc(N)ccc1F
C -0.756 -1.693 2.210
O -0.807 -1.903 0.813
C -0.349 -0.899 0.030
C 0.130 0.320 0.493
C 0.581 1.296 -0.404
N 1.120 2.491 0.093
C 0.549 1.042 -1.769
C 0.069 -0.180 -2.237
C -0.371 -1.131 -1.348
F -0.835 -2.308 -1.795
H -1.143 -2.600 2.661
H -1.377 -0.845 2.505
H 0.269 -1.526 2.545
H 0.169 0.523 1.553
H 0.733 2.774 0.978
H 1.085 3.251 -0.566
H 0.900 1.788 -2.468
H 0.035 -0.399 -3.294

Harmonic vibrations (cm^-1): 90, 148, 206, 210, 243, 286, 305, 366, 387, 457, 461, 548, 574, 612, 670, 714, 741, 801, 811, 842, 934, 968, 1078, 1117, 1144, 1183, 1204, 1237, 1256, 1300, 1326, 1372, 1469, 1502, 1507, 1518, 1568, 1656, 1666, 1673, 3023, 3092, 3163, 3190, 3206, 3215, 3562, 3662
Zero-point energy: 3.860 eV
Entropy at 298.15 K (vibrations below 60 cm^-1 counted as 60): 388.7 J/(mol K)
Rotational constants (GHz): 1.860, 1.193, 0.731

COc1cc(/N=C/C(=C/C(C)C)[C@@]2(C)CNCS2)nnc1N, C15H23N5OS

45
COc1cc(/N=C/C(=C/C(C)C)[C@@]2(C)CNCS2)nnc1N
C 0.009 5.472 2.739
O -0.764 4.621 3.573
C -0.817 3.322 3.210
C -0.217 2.747 2.127
C -0.430 1.367 1.936
N 0.206 0.773 0.829
C -0.350 -0.268 0.332
C 0.273 -1.057 -0.744
C 1.614 -1.037 -0.839
C 2.510 -1.792 -1.769
C 3.223 -0.814 -2.703
C 3.525 -2.596 -0.956
C -0.650 -1.939 -1.572
C -0.549 -3.389 -1.096
C -2.129 -1.470 -1.515
N -2.846 -1.934 -2.689
C -2.043 -1.571 -3.827
S -0.269 -1.823 -3.374
N -1.152 0.623 2.752
N -1.743 1.192 3.815
C -1.588 2.479 4.053
N -2.151 2.998 5.195
H -0.052 6.460 3.180
H 1.048 5.143 2.711
H -0.396 5.492 1.727
H 0.399 3.285 1.423
H -1.306 -0.611 0.731
H 2.127 -0.388 -0.134
H 1.929 -2.486 -2.378
H 3.911 -1.349 -3.359
H 3.799 -0.090 -2.125
H 2.506 -0.273 -3.317
H 4.196 -3.143 -1.618
H 3.030 -3.312 -0.300
H 4.128 -1.932 -0.335
H -0.768 -3.443 -0.027
H -1.250 -4.027 -1.634
H 0.453 -3.783 -1.258
H -2.622 -1.834 -0.614
H -2.164 -0.379 -1.512
H -2.937 -2.942 -2.650
H -2.188 -0.519 -4.060
H -2.285 -2.175 -4.696
H -2.343 3.984 5.178
H -2.874 2.420 5.588

Harmonic vibrations (cm^-1): 15, 29, 39, 49, 77, 84, 101, 104, 111, 123, 158, 173, 184, 216, 228, 230, 245, 251, 273, 274, 290, 297, 329, 342, 365, 379, 389, 404, 425, 443, 463, 471, 511, 522, 545, 559, 561, 588, 598, 653, 688, 704, 708, 777, 790, 818, 842, 860, 884, 890, 914, 923, 927, 936, 973, 977, 980, 999, 1010, 1026, 1076, 1095, 1107, 1112, 1133, 1146, 1157, 1176, 1183, 1184, 1202, 1205, 1210, 1228, 1248, 1285, 1299, 1336, 1336, 1346, 1357, 1363, 1378, 1397, 1398, 1412, 1418, 1444, 1478, 1482, 1486, 1493, 1494, 1495, 1498, 1502, 1506, 1507, 1509, 1516, 1516, 1601, 1617, 1635, 1662, 1690, 3023, 3028, 3029, 3034, 3043, 3062, 3074, 3087, 3098, 3101, 3107, 3108, 3109, 3112, 3124, 3125, 3132, 3145, 3169, 3231, 3520, 3582, 3704
Zero-point energy: 10.253 eV
Entropy at 298.15 K (vibrations below 60 cm^-1 counted as 60): 662.2 J/(mol K)
Rotational constants (GHz): 0.422, 0.113, 0.103